Conformers, calculated (gas phase, atoms numbered as in the SMILES, hydrogens last, from a machine-learned potential, ±0.4 kJ/mol):

**C=C/C=C(/C(=O)c1ccccc1)C1CCC1**

| conformer | shape | relative energy (kJ/mol) |
| --- | --- | --- |
| 1 | C1-C2-C3-C4 179°; C3-C4-C5-O6 145°; C4-C5-C7-C8 -33°; C3-C4-C13-C14 144° | 0.0 |
| 2 | C1-C2-C3-C4 -178°; C3-C4-C5-O6 -143°; C4-C5-C7-C8 -151°; C3-C4-C13-C14 104° | 0.1 |
| 3 | C1-C2-C3-C4 -180°; C3-C4-C5-O6 45°; C4-C5-C7-C8 24°; C3-C4-C13-C14 -56° | 5.5 |

**C=C/C=C(\C(=O)c1ccccc1)C1CCC1**

| conformer | shape | relative energy (kJ/mol) |
| --- | --- | --- |
| 1 | C1-C2-C3-C4 -180°; C3-C4-C5-O6 122°; C4-C5-C7-C8 -13°; C3-C4-C13-C14 120° | 0.0 |
| 2 | C1-C2-C3-C4 180°; C3-C4-C5-O6 123°; C4-C5-C7-C8 -14°; C3-C4-C13-C14 117° | 0.1 |
| 3 | C1-C2-C3-C4 -179°; C3-C4-C5-O6 -109°; C4-C5-C7-C8 3°; C3-C4-C13-C14 117° | 1.1 |
| 4 | C1-C2-C3-C4 179°; C3-C4-C5-O6 100°; C4-C5-C7-C8 4°; C3-C4-C13-C14 -12° | 3.0 |
| 5 | C1-C2-C3-C4 176°; C3-C4-C5-O6 63°; C4-C5-C7-C8 -159°; C3-C4-C13-C14 -16° | 3.1 |

**O/N=C/[C@@H]1CCC[C@@H]2CCC[C@@H]21**

| conformer | shape | relative energy (kJ/mol) |
| --- | --- | --- |
| 1 | H13-O1-N2-C3 -180°; N2-C3-C4-C5 -121°; C3 on C4 equatorial; C9 on C8 equatorial; C11 on C12 axial | 0.0 |
| 2 | H13-O1-N2-C3 179°; N2-C3-C4-C5 3°; C3 on C4 equatorial; C9 on C8 equatorial; C11 on C12 axial | 0.4 |
| 3 | H13-O1-N2-C3 180°; N2-C3-C4-C5 137°; C3 on C4 equatorial; C9 on C8 equatorial; C11 on C12 axial | 3.6 |

**O/N=C/[C@@H]1CCC[C@@H]2CCC[C@H]21**

| conformer | shape | relative energy (kJ/mol) |
| --- | --- | --- |
| 1 | H13-O1-N2-C3 180°; N2-C3-C4-C5 -119°; C3 on C4 equatorial; C9 on C8 equatorial; C11 on C12 equatorial | 0.0 |
| 2 | H13-O1-N2-C3 179°; N2-C3-C4-C5 5°; C3 on C4 equatorial; C9 on C8 equatorial; C11 on C12 equatorial | 2.6 |
| 3 | H13-O1-N2-C3 180°; N2-C3-C4-C5 111°; C3 on C4 equatorial; C9 on C8 equatorial; C11 on C12 equatorial | 2.9 |
| 4 | H13-O1-N2-C3 -180°; N2-C3-C4-C5 -123° | 26.6 |